# Conformers, computed (gas phase, atoms numbered as in the SMILES, hydrogens last, from a machine-learned potential, ±0.4 kJ/mol)

## S[C@H]1CCC[C@H]1S

conformer: shape, ΔE (kJ/mol)
- 1: H8-S1-C2-C3 -179°; C5-C6-S7-H17 51°, 0.00
- 2: H8-S1-C2-C3 -161°; C5-C6-S7-H17 -169°, 1.86
- 3: H8-S1-C2-C3 -41°; C5-C6-S7-H17 69°, 3.40
- 4: H8-S1-C2-C3 40°; C5-C6-S7-H17 53°, 6.15
- 5: H8-S1-C2-C3 -167°; C5-C6-S7-H17 -60°, 7.15

## S[C@H]1CCC[C@@H]1S

- 1: H8-S1-C2-C3 171°; C5-C6-S7-H17 171°, 0.00
- 2: H8-S1-C2-C3 -56°; C5-C6-S7-H17 -173°, 0.27
- 3: H8-S1-C2-C3 -173°; C5-C6-S7-H17 -173°, 3.31
- 4: H8-S1-C2-C3 70°; C5-C6-S7-H17 -175°, 4.28
- 5: H8-S1-C2-C3 -45°; C5-C6-S7-H17 -44°, 6.84